**Calculated conformers (isolated molecules, atoms numbered as in the SMILES, hydrogens last, ±0.4 kJ/mol)**

CC(=O)OCF:

conformer,shape,energy above the lowest (kJ/mol)
1,C1-C2-O4-C5 -177°; C2-O4-C5-F6 84°,0.00
2,C1-C2-O4-C5 -180°; C2-O4-C5-F6 180°,6.74
3,C1-C2-O4-C5 4°; C2-O4-C5-F6 74°,24.33

CC(=O)OCN:

conformer,shape,energy above the lowest (kJ/mol)
1,C1-C2-O4-C5 180°; C2-O4-C5-N6 -180°; O4-C5-N6-H12 61°,0.00
2,C1-C2-O4-C5 -179°; C2-O4-C5-N6 -177°; O4-C5-N6-H12 62°,0.97
3,C1-C2-O4-C5 177°; C2-O4-C5-N6 -71°; O4-C5-N6-H12 -140°,5.20
4,C1-C2-O4-C5 179°; C2-O4-C5-N6 176°; O4-C5-N6-H12 -120°,14.36
5,C1-C2-O4-C5 1°; C2-O4-C5-N6 179°; O4-C5-N6-H12 61°,28.84